**Conformers, computed (isolated molecules, atoms numbered as in the SMILES, hydrogens last, ±0.4 kJ/mol)**

**COP(=O)(OC)c1ccc(C=O)cc1**

| conformer | shape | energy above the lowest (kJ/mol) |
| --- | --- | --- |
| 1 | C1-O2-P3-O4 42°; O2-P3-O5-C6 -75°; O2-P3-C7-C8 -51°; C9-C10-C11-O12 0° | 0.0 |
| 2 | C1-O2-P3-O4 43°; O2-P3-O5-C6 -73°; O2-P3-C7-C8 129°; C9-C10-C11-O12 -1° | 0.9 |
| 3 | C1-O2-P3-O4 47°; O2-P3-O5-C6 -173°; O2-P3-C7-C8 127°; C9-C10-C11-O12 0° | 2.8 |
| 4 | C1-O2-P3-O4 46°; O2-P3-O5-C6 49°; O2-P3-C7-C8 154°; C9-C10-C11-O12 180° | 8.1 |
| 5 | C1-O2-P3-O4 -45°; O2-P3-O5-C6 51°; O2-P3-C7-C8 159°; C9-C10-C11-O12 180° | 9.2 |

**CC(=O)N(C)[C@@]1([Si](C)(C)C)CO[C@@H]2CCC[C@]2(C(N)=O)C1**

| conformer | shape | energy above the lowest (kJ/mol) |
| --- | --- | --- |
| 1 | C1-C2-N4-C5 -22°; C2-N4-C6-Si7 57°; N4-C6-Si7-C8 136°; C16-C17-C18-N19 114°; C17-C18-N19-H46 26°; N4 on C6 axial; Si7 on C6 equatorial; C14 on C13 axial; C16 on C17 equatorial; C18 on C17 axial | 0.0 |
| 2 | C1-C2-N4-C5 -12°; C2-N4-C6-Si7 77°; N4-C6-Si7-C8 -73°; C16-C17-C18-N19 -53°; C17-C18-N19-H46 -23° | 5.6 |
| 3 | C1-C2-N4-C5 -10°; C2-N4-C6-Si7 64°; N4-C6-Si7-C8 21°; C16-C17-C18-N19 -68°; C17-C18-N19-H46 -173°; N4 on C6 equatorial; Si7 on C6 axial; C14 on C13 equatorial; C16 on C17 axial; C18 on C17 equatorial | 15.1 |
| 4 | C1-C2-N4-C5 -20°; C2-N4-C6-Si7 55°; N4-C6-Si7-C8 24°; C16-C17-C18-N19 -176°; C17-C18-N19-H46 179° | 18.0 |
| 5 | C1-C2-N4-C5 -21°; C2-N4-C6-Si7 -157°; N4-C6-Si7-C8 55°; C16-C17-C18-N19 77°; C17-C18-N19-H46 32° | 20.3 |